Bond dissociation enthalpies (calculated, isolated molecules, 298.15 K, some bonds left out, machine-learned potential, ±0.02 eV)

**OB(O)CO[SiH3]**

bond	radicals formed	bond dissociation enthalpy (eV)
B-O	hydroxyl radical, [OH] + O[B]CO[SiH3]	6.537
O-H	[O]B(O)CO[SiH3] + hydrogen atom, [H]	5.049
O-Si	[O]CB(O)O + [SiH3]	4.770
C-B	O[B]O + [CH2]O[SiH3]	4.384
Si-H	OB(O)CO[SiH2] + hydrogen atom, [H]	4.028
C-O	[CH2]B(O)O + [O][SiH3]	3.976
C-H	OB(O)[CH]O[SiH3] + hydrogen atom, [H]	3.873

**CC(=O)CC=NCC(F)(F)F**

bond	radicals formed	bond dissociation enthalpy (eV)
C-F	CC(=O)CC=NC[C](F)F + fluorine atom, [F]	5.530
C-H	CC(=O)C[C]=NCC(F)(F)F + hydrogen atom, [H]	4.286
C-H	[CH2]C(=O)CC=NCC(F)(F)F + hydrogen atom, [H]	4.184
C-H	CC(=O)CC=N[CH]C(F)(F)F + hydrogen atom, [H]	3.941
C-C	[CH2]N=CCC(C)=O + F[C](F)F	3.795
C-H	CC(=O)[CH]C=NCC(F)(F)F + hydrogen atom, [H]	3.719
C-C	methyl radical, [CH3] + O=[C]CC=NCC(F)(F)F	3.710
C-C	[CH2]C(C)=O + [CH]=NCC(F)(F)F	3.708
C-N	CC(=O)CC=[N] + [CH2]C(F)(F)F	3.329
C-C	acetyl radical, C[C]=O + [CH2]C=NCC(F)(F)F	3.139

**2-(2-furyl)thiophene, c1coc(-c2cccs2)c1**

bond	radicals formed	bond dissociation enthalpy (eV)
C-C	[c]1ccco1 + [c]1cccs1	5.723
C-H	[c]1ccoc1-c1cccs1 + hydrogen atom, [H]	5.211
C-H	[c]1ccc(-c2cccs2)o1 + hydrogen atom, [H]	5.209
C-H	[c]1coc(-c2cccs2)c1 + hydrogen atom, [H]	5.207
C-H	[c]1ccc(-c2ccco2)s1 + hydrogen atom, [H]	5.115
C-H	[c]1ccsc1-c1ccco1 + hydrogen atom, [H]	5.032
C-H	[c]1csc(-c2ccco2)c1 + hydrogen atom, [H]	5.012

**CS(=O)(=O)c1csc(F)n1**

bond	radicals formed	bond dissociation enthalpy (eV)
C-F	CS(=O)(=O)c1cs[c]n1 + fluorine atom, [F]	5.349
C-H	CS(=O)(=O)c1[c]sc(F)n1 + hydrogen atom, [H]	5.259
C-H	[CH2]S(=O)(=O)c1csc(F)n1 + hydrogen atom, [H]	4.544
C-S	C[S](=O)=O + Fc1n[c]cs1	3.577
C-S	methyl radical, [CH3] + O=[S](=O)c1csc(F)n1	3.213

**ON=CB(O)O**

bond	radicals formed	bond dissociation enthalpy (eV)
B-O	O[B]C=NO + hydroxyl radical, [OH]	6.604
O-H	[O]B(O)C=NO + hydrogen atom, [H]	5.108
C-B	[CH]=NO + O[B]O	4.878
O-H	[O]N=CB(O)O + hydrogen atom, [H]	3.527
N-O	hydroxyl radical, [OH] + [N]=CB(O)O	2.678

**COc1ccc2ccc(CN)cc2n1**

bond	radicals formed	bond dissociation enthalpy (eV)
C-H	COc1ccc2ccc(CN)[c]c2n1 + hydrogen atom, [H]	4.973
C-H	COc1[c]cc2ccc(CN)cc2n1 + hydrogen atom, [H]	4.968
C-H	COc1ccc2c[c]c(CN)cc2n1 + hydrogen atom, [H]	4.901
C-H	COc1c[c]c2ccc(CN)cc2n1 + hydrogen atom, [H]	4.890
C-H	COc1ccc2[c]cc(CN)cc2n1 + hydrogen atom, [H]	4.881
C-O	methoxy radical, C[O] + NCc1ccc2cc[c]nc2c1	4.544
N-H	COc1ccc2ccc(C[NH])cc2n1 + hydrogen atom, [H]	4.368
C-H	[CH2]Oc1ccc2ccc(CN)cc2n1 + hydrogen atom, [H]	4.268
C-C	COc1ccc2cc[c]cc2n1 + [CH2]N	4.144
C-H	COc1ccc2ccc([CH]N)cc2n1 + hydrogen atom, [H]	3.412
C-O	methyl radical, [CH3] + NCc1ccc2ccc([O])nc2c1	3.195
C-N	[CH2]c1ccc2ccc(OC)nc2c1 + amino radical, [NH2]	3.154

**C=Cc1cc2cccc(OC)c2[nH]1**

bond	radicals formed	bond dissociation enthalpy (eV)
C-C	vinyl radical, [CH]=C + COc1cccc2c[c][nH]c12	5.421
C-H	C=Cc1[c]c2cccc(OC)c2[nH]1 + hydrogen atom, [H]	5.202
C-H	C=Cc1cc2[c]ccc(OC)c2[nH]1 + hydrogen atom, [H]	4.944
C-H	C=Cc1cc2cc[c]c(OC)c2[nH]1 + hydrogen atom, [H]	4.910
C-H	C=Cc1cc2c[c]cc(OC)c2[nH]1 + hydrogen atom, [H]	4.892
C-H	[CH]=Cc1cc2cccc(OC)c2[nH]1 + hydrogen atom, [H]	4.880
C-H	C=[C]c1cc2cccc(OC)c2[nH]1 + hydrogen atom, [H]	4.506
C-O	C=Cc1cc2ccc[c]c2[nH]1 + methoxy radical, C[O]	4.458
C-H	[CH2]Oc1cccc2cc(C=C)[nH]c12 + hydrogen atom, [H]	4.244
N-H	C=CC1=Cc2cccc(OC)c2[N]1 + hydrogen atom, [H]	4.067
C-O	C=Cc1cc2cccc([O])c2[nH]1 + methyl radical, [CH3]	2.512